Calculated effects of one substituent (gas phase, 298.15 K, from a machine-learned potential, ±0.02 eV)

**Bond dissociation enthalpy**

substituent	molecule	product	bond dissociation enthalpy (eV)
fluoromethyl	CC(CN(C)C)OC(=O)CCF	CC(CN(C)C)O[C]=O + [CH2]CF	4.004
formyl	CC(CN(C)C)OC(=O)CC=O	CC(CN(C)C)O[C]=O + [CH2]C=O	3.665
4-chlorophenyl	CC(CN(C)C)OC(=O)Cc1ccc(Cl)cc1	CC(CN(C)C)O[C]=O + [CH2]c1ccc(Cl)cc1	3.539
methylsulfonyl	CC(CN(C)C)OC(=O)CS(C)(=O)=O	CC(CN(C)C)O[C]=O + [CH2]S(C)(=O)=O	4.099
4-methylphenyl	Cc1ccc(CC(=O)OC(C)CN(C)C)cc1	[CH2]c1ccc(C)cc1 + CC(CN(C)C)O[C]=O	3.483
dihydroxyboryl	CC(CN(C)C)OC(=O)CB(O)O	CC(CN(C)C)O[C]=O + [CH2]B(O)O	4.078
H	CC(=O)OC(C)CN(C)C	[CH3] + CC(CN(C)C)O[C]=O	4.061

substituent	molecule	product	bond dissociation enthalpy (eV)
trifluoromethyl	O=C(NCCl)NCC(F)(F)F	O=C([N]CCl)NCC(F)(F)F + [H]	4.600
formyl	O=CCNC(=O)NCCl	O=CCNC(=O)[N]CCl + [H]	4.600
ethynyl	C#CCNC(=O)NCCl	C#CCNC(=O)[N]CCl + [H]	4.562
cyano	N#CCNC(=O)NCCl	N#CCNC(=O)[N]CCl + [H]	4.599
H	CNC(=O)NCCl	CNC(=O)[N]CCl + [H]	4.531
methylthio	CSCNC(=O)NCCl	CSCNC(=O)[N]CCl + [H]	4.555
mercapto	O=C(NCS)NCCl	O=C([N]CCl)NCS + [H]	4.579
phenyl	O=C(NCCl)NCc1ccccc1	O=C([N]CCl)NCc1ccccc1 + [H]	4.544
nitro	O=C(NCCl)NC[N+](=O)[O-]	O=C([N]CCl)NC[N+](=O)[O-] + [H]	4.625
chloro	O=C(NCCl)NCCl	O=C([N]CCl)NCCl + [H]	4.619
carboxy	O=C(O)CNC(=O)NCCl	O=C(O)CNC(=O)[N]CCl + [H]	4.593
ethyl	CCCNC(=O)NCCl	CCCNC(=O)[N]CCl + [H]	4.538

**Deprotonation enthalpy**

substituent	molecule	product	deprotonation enthalpy (eV)
H	CNC(=O)CC(=O)OO	CNC(=O)[CH-]C(=O)OO	14.526
ethynyl	C#CCNC(=O)CC(=O)OO	C#CCNC(=O)[CH-]C(=O)OO	14.391
ethyl	CCCNC(=O)CC(=O)OO	CCCNC(=O)[CH-]C(=O)OO	14.500
hydroxymethyl	O=C(CC(=O)OO)NCCO	O=C([CH-]C(=O)OO)NCCO	14.349
dimethylamino	CN(C)CNC(=O)CC(=O)OO	CN(C)CNC(=O)[CH-]C(=O)OO	14.430
phenyl	O=C(CC(=O)OO)NCc1ccccc1	O=C([CH-]C(=O)OO)NCc1ccccc1	14.401
amino	NCNC(=O)CC(=O)OO	NCNC(=O)[CH-]C(=O)OO	14.377